**Tautomeric equilibria, computed (gas phase, 298.15 K, from a machine-learned potential, ±0.02 eV)**

| tautomer A | tautomer B | ΔH (A to B) (eV) | ΔG (A to B) (eV) |
| --- | --- | --- | --- |
| CC(=O)C=CC(O)C1CO1 | C=C(O)C=CC(O)C1CO1 | 0.448 | 0.474 |
| CC(=O)CC(O)C=CC=O | CC(O)=CC(O)C=CC=O | 0.615 | 0.624 |
| CC(=O)CC(O)C=CC=O | C=C(O)CC(O)C=CC=O | 0.578 | 0.612 |
| CC(=O)CC(O)C=CCO | C=C(O)CC(O)C=CCO | 0.513 | 0.547 |
| CC(=O)CC(O)C=CCO | CC(O)=CC(O)C=CCO | 0.442 | 0.468 |
| CC(=O)CC(O)C=CF | CC(O)=CC(O)C=CF | 0.465 | 0.500 |
| CC(=O)CC(O)C=CF | C=C(O)CC(O)C=CF | 0.523 | 0.562 |
| CC(=O)CC(O)C=Cc1ccc([N+](=O)[O-])cc1 | C=C(O)CC(O)C=Cc1ccc([N+](=O)[O-])cc1 | 0.532 | 0.568 |
| CC(=O)CC(O)C=Cc1ccc([N+](=O)[O-])cc1 | CC(O)=CC(O)C=Cc1ccc([N+](=O)[O-])cc1 | 0.463 | 0.484 |
| CC(=O)NC(O)C=CC=O | C=C(O)NC(O)C=CC=O | 1.166 | 1.175 |
| CC(=O)NC(O)C=CC=O | CC(O)=NC(O)C=CC=O | 0.551 | 0.581 |